**Enthalpies of homolysis, computed (isolated molecules, 298.15 K, some bonds left out, from a machine-learned potential, ±2 kJ/mol)**

C1NCC2CCSC2N1:

bond	radicals formed	enthalpy of homolysis (kJ/mol)
C-H	[CH]1NCC2CCSC2N1 + [H]	380.2
N-H	C1[N]CC2CCSC2N1 + [H]	401.4
C-H	[CH]1NCNC2SCCC12 + [H]	382.8
C-H	C1NC[C]2CCSC2N1 + [H]	414.3
C-H	[CH]1CSC2NCNCC12 + [H]	408.8
C-H	[CH]1CC2CNCNC2S1 + [H]	383.5
C-H	C1NCC2CCS[C]2N1 + [H]	373.5
N-H	C1[N]C2SCCC2CN1 + [H]	405.2

C=CC(C=O)C(=O)OC:

bond	radicals formed	enthalpy of homolysis (kJ/mol)
C-C	[CH]=C + COC(=O)[CH]C=O	374.0
C-C	C=C[CH]C(=O)OC + [CH]=O	258.1
C-C	C=C[CH]C=O + CO[C]=O	294.1
C-O	C=CC([C]=O)C=O + C[O]	421.3
C-O	C=CC(C=O)C([O])=O + [CH3]	374.8
C-H	[CH]=CC(C=O)C(=O)OC + [H]	464.0
C-H	C=[C]C(C=O)C(=O)OC + [H]	456.7
C-H	C=C[C](C=O)C(=O)OC + [H]	324.9
C-H	C=CC([C]=O)C(=O)OC + [H]	376.7
C-H	[CH2]OC(=O)C(C=C)C=O + [H]	417.2

CSCNCC#N:

bond	radicals formed	enthalpy of homolysis (kJ/mol)
C-S	[CH3] + N#CCNC[S]	311.2
C-S	C[S] + [CH2]NCC#N	285.6
C-N	[CH2]SC + N#CC[NH]	330.3
C-N	CSC[NH] + [CH2]C#N	314.7
C-C	[CH2]NCSC + [C]#N	470.2
C-H	[CH2]SCNCC#N + [H]	396.1
C-H	CS[CH]NCC#N + [H]	383.4
N-H	CSC[N]CC#N + [H]	407.3
C-H	CSCN[CH]C#N + [H]	350.9

O=[N+]([O-])CSCF:

bond	radicals formed	enthalpy of homolysis (kJ/mol)
C-S	[CH2][N+](=O)[O-] + FC[S]	299.9
C-S	O=[N+]([O-])C[S] + [CH2]F	320.4
C-F	[CH2]SC[N+](=O)[O-] + [F]	442.4
C-H	O=[N+]([O-])[CH]SCF + [H]	391.1
C-H	O=[N+]([O-])CS[CH]F + [H]	408.9
C-N	O=[N+][O-] + [CH2]SCF	219.9

NC(=O)C1(F)CCOC1:

bond	radicals formed	enthalpy of homolysis (kJ/mol)
C-N	[NH2] + O=[C]C1(F)CCOC1	429.5
C-C	N[C]=O + F[C]1CCOC1	377.8
C-F	NC(=O)[C]1CCOC1 + [F]	456.2
N-H	[NH]C(=O)C1(F)CCOC1 + [H]	486.6
C-H	NC(=O)C1(F)[CH]COC1 + [H]	419.1
C-H	NC(=O)C1(F)C[CH]OC1 + [H]	395.5
C-H	NC(=O)C1(F)[CH]OCC1 + [H]	389.0

CC(C)C(C)CN(C)C:

bond	radicals formed	enthalpy of homolysis (kJ/mol)
C-C	[CH3] + C[CH]C(C)CN(C)C	366.1
C-C	C[CH]C + C[CH]CN(C)C	354.3
C-C	CC(C)[CH]CN(C)C + [CH3]	363.7
C-C	C[CH]C(C)C + [CH2]N(C)C	329.3
C-N	[CH2]C(C)C(C)C + C[N]C	331.2
C-N	C[N]CC(C)C(C)C + [CH3]	326.0
C-H	[CH2]C(C)C(C)CN(C)C + [H]	422.8
C-H	C[C](C)C(C)CN(C)C + [H]	401.4
C-H	C[C](CN(C)C)C(C)C + [H]	402.5
C-H	[CH2]C(CN(C)C)C(C)C + [H]	423.5
C-H	CC(C)C(C)[CH]N(C)C + [H]	385.0
C-H	[CH2]N(C)CC(C)C(C)C + [H]	386.8

CCc1cc(S)on1:

bond	radicals formed	enthalpy of homolysis (kJ/mol)
C-S	CCc1c[c]on1 + [SH]	388.2
C-H	[CH2]Cc1cc(S)on1 + [H]	426.1
C-H	C[CH]c1cc(S)on1 + [H]	378.5
C-H	CCc1[c]c(S)on1 + [H]	508.4
S-H	CCc1cc([S])on1 + [H]	327.5

O=C1CCC1CCl:

bond	radicals formed	enthalpy of homolysis (kJ/mol)
C-C	O=C1[CH]CC1 + [CH2]Cl	342.6
C-Cl	[CH2]C1CCC1=O + [Cl]	348.9
C-H	O=C1[CH]CC1CCl + [H]	390.5
C-H	O=C1C[CH]C1CCl + [H]	424.2
C-H	O=C1CC[C]1CCl + [H]	380.6
C-H	O=C1CCC1[CH]Cl + [H]	404.9